Effects of one substituent, calculated (isolated molecules, 298.15 K)

Bond dissociation enthalpy (±0.6 kcal/mol)

substituent: molecule | product | bond dissociation enthalpy (kcal/mol)
4-methoxyphenyl: COc1ccc(COC(C)=O)cc1 | COc1ccc(C[O])cc1 + C[C]=O | 100.3
carboxymethyl: CC(=O)OCCC(=O)O | C[C]=O + [O]CCC(=O)O | 100.0
2-oxopropyl: CC(=O)CCOC(C)=O | CC(=O)CC[O] + C[C]=O | 100.2
4-cyanophenyl: CC(=O)OCc1ccc(C#N)cc1 | C[C]=O + N#Cc1ccc(C[O])cc1 | 99.8
methoxymethyl: COCCOC(C)=O | COCC[O] + C[C]=O | 99.6
trifluoromethyl: CC(=O)OCC(F)(F)F | C[C]=O + [O]CC(F)(F)F | 99.9
amino: CC(=O)OCN | C[C]=O + NC[O] | 99.0
acetyl: CC(=O)COC(C)=O | CC(=O)C[O] + C[C]=O | 99.2
trifluoromethoxy: CC(=O)OCOC(F)(F)F | C[C]=O + [O]COC(F)(F)F | 96.9
methoxycarbonyl: COC(=O)COC(C)=O | COC(=O)C[O] + C[C]=O | 101.8
4-aminophenyl: CC(=O)OCc1ccc(N)cc1 | C[C]=O + Nc1ccc(C[O])cc1 | 100.3
propynyl: CC#CCOC(C)=O | CC#CC[O] + C[C]=O | 99.8

Deprotonation enthalpy (±0.4 kcal/mol)

substituent: molecule | product | deprotonation enthalpy (kcal/mol)
H: ethylene glycol, OCCO | [O-]CCO | 365.7
dimethylphosphino: CP(C)C(O)CO | CP(C)C([O-])CO | 354.1
phenyl: OCC(O)c1ccccc1 | [O-]C(CO)c1ccccc1 | 356.6
formyl: O=CC(O)CO | O=CC([O-])CO | 354.5
allyl: C=CCC(O)CO | C=CCC([O-])CO | 362.0
hydroxymethyl: glycerol, OCC(O)CO | [O-]C(CO)CO | 360.7
hydroxy: OCC(O)O | [O-]C(O)CO | 355.7
benzyl: OCC(O)Cc1ccccc1 | [O-]C(CO)Cc1ccccc1 | 358.3
fluoromethyl: OCC(O)CF | [O-]C(CO)CF | 357.5
chloromethyl: OCC(O)CCl | [O-]C(CO)CCl | 354.3
acetyl: CC(=O)C(O)CO | CC(=O)C([O-])CO | 355.7

Hydrolysis of the C(=O)-O bond with O (±0.8 kcal/mol)

substituent: molecule | product | reaction enthalpy (kcal/mol)
carboxy: O=C(O)COC(=O)Cc1ccccc1 | O=C(O)CO + O=C(O)Cc1ccccc1 | 1.5
methylsulfonyl: CS(=O)(=O)COC(=O)Cc1ccccc1 | CS(=O)(=O)CO + O=C(O)Cc1ccccc1 | 2.0
trifluoromethyl: O=C(Cc1ccccc1)OCC(F)(F)F | O=C(O)Cc1ccccc1 + OCC(F)(F)F | 2.2
aminomethyl: NCCOC(=O)Cc1ccccc1 | NCCO + O=C(O)Cc1ccccc1 | 3.9
ethyl: CCCOC(=O)Cc1ccccc1 | CCCO + O=C(O)Cc1ccccc1 | 5.9
amino: NCOC(=O)Cc1ccccc1 | NCO + O=C(O)Cc1ccccc1 | 4.2
fluoro: O=C(Cc1ccccc1)OCF | O=C(O)Cc1ccccc1 + OCF | 0.1
methylthio: CSCOC(=O)Cc1ccccc1 | CSCO + O=C(O)Cc1ccccc1 | 3.5
dimethylamino: CN(C)COC(=O)Cc1ccccc1 | CN(C)CO + O=C(O)Cc1ccccc1 | 6.0
tert-butyl: CC(C)(C)COC(=O)Cc1ccccc1 | CC(C)(C)CO + O=C(O)Cc1ccccc1 | 6.3
cyclopropyl: O=C(Cc1ccccc1)OCC1CC1 | O=C(O)Cc1ccccc1 + OCC1CC1 | 4.5
allyl: C=CCCOC(=O)Cc1ccccc1 | C=CCCO + O=C(O)Cc1ccccc1 | 5.1